# Reaction enthalpies from bond strengths (calculated, isolated molecules, 298.15 K, bond dissociation enthalpies in kJ/mol, ±2 kJ/mol)

CC=CCOP(=O)(O)O + bromine, BrBr → CC=CBr + O=P(O)(O)OCBr
Broken: C-C in CC=CCOP(=O)(O)O 424.8, Br-Br in bromine, BrBr 192.5
Formed: C-Br in CC=CBr 339.1, C-Br in O=P(O)(O)OCBr 290.9
ΔH = 617.3 - 630.0 = -12.7 kJ/mol